Bonds broken and formed, calculated (gas phase, 298.15 K, bond dissociation enthalpies in kcal/mol, ±0.6 kcal/mol)

C=CC1CC(C(F)(F)F)OC1=O + OO → OC(F)(F)F + C=CC1CC(O)OC1=O
Broken: C-C in C=CC1CC(C(F)(F)F)OC1=O 95.6, O-O in OO 50.1
Formed: C-O in OC(F)(F)F 114.6, C-O in C=CC1CC(O)OC1=O 101.1
ΔH = 145.7 - 215.7 = -70.0 kcal/mol

FC(F)(F)c1ccc(CCl)cc1 + [H][H] → FC(F)(F)c1ccccc1 + CCl
Broken: C-C in FC(F)(F)c1ccc(CCl)cc1 100.7, H-H in [H][H] 104.1
Formed: C-H in FC(F)(F)c1ccccc1 113.1, C-H in CCl 99.1
ΔH = 204.8 - 212.2 = -7.4 kcal/mol